Enthalpies of isomers, calculated (gas phase, 298.15 K)

C4H12OSSi (±1.4 kJ/mol)

| isomer | relative enthalpy (kJ/mol) |
| --- | --- |
| CC[SiH2]OCSC | 0.0 |
| CC(C)[SiH2]OCS | 5.2 |
| CSC[SiH2]CCO | 92.1 |
| OCCCSC[SiH3] | 124.7 |
| CC[SiH2]C[S@](C)=O | 133.8 |
| COCCSC[SiH3] | 170.1 |

C8H11NO3 (±0.9 kJ/mol)

| isomer | relative enthalpy (kJ/mol) |
| --- | --- |
| C=C(CO/C=C\[C@H]1CO1)C(N)=O | 0.0 |
| C=C(CO/C=C/[C@H]1CO1)C(N)=O | 1.0 |

C16H26FN3O2S (±4 kJ/mol)

| isomer | relative enthalpy (kJ/mol) |
| --- | --- |
| CC[C@H](C(=O)[C@H]1CC[C@H]2N[C@H](F)C[C@@]2(C(N)=O)C1)[C@H]1CNSC1 | 0.0 |
| CO[C@H]1C[C@H]2CNC[C@H](CO[C@]3(F)C[C@H](N)[C@]3(C#N)SC)[C@@H]2C1 | 227.0 |

C11H17N3O (±3 kJ/mol)

| isomer | relative enthalpy (kJ/mol) |
| --- | --- |
| CC(C)(C)NC(=O)Nc1ccc(N)cc1 | 0.0 |
| CN(C)[C@H](CN)NC(=O)c1ccccc1 | 102.0 |
| CN(C)c1cccc(C(=O)NCCN)c1 | 105.3 |
| CN(C)CNC(=O)c1cccc(CN)c1 | 110.3 |

C6H10F2OSi (±0.8 kJ/mol)

| isomer | relative enthalpy (kJ/mol) |
| --- | --- |
| C=CO[C@H]([SiH3])/C=C/C(F)F | 0.0 |
| C=CO[C@H]([SiH3])/C=C\C(F)F | 8.6 |

C14H20O2 (±1.1 kJ/mol)

| isomer | relative enthalpy (kJ/mol) |
| --- | --- |
| COc1ccc([C@H](O)/C=C/C(C)(C)C)cc1 | 0.0 |
| COc1ccc([C@H](O)/C=C\C(C)(C)C)cc1 | 19.1 |

C14H20 (±1 kJ/mol)

| isomer | relative enthalpy (kJ/mol) |
| --- | --- |
| C[C@@H]1CC[C@@H](Cc2ccccc2)CC1 | 0.0 |
| C[C@@H]1CC[C@H](Cc2ccccc2)CC1 | 6.7 |

C7H6O3 (±0.8 kJ/mol)

| isomer | relative enthalpy (kJ/mol) |
| --- | --- |
| C#C[C@H]1C[C@H](C=O)C(=O)O1 | 0.0 |
| C#C[C@H]1C[C@@H](C=O)C(=O)O1 | 2.7 |